Bonds broken and formed, computed (gas phase, 298.15 K, bond dissociation enthalpies in kJ/mol, ±2 kJ/mol)

COC(=O)CSC + BrBr → CSCC(=O)OCBr + Br
Broken: C-H in COC(=O)CSC 416.3, Br-Br in BrBr 192.5
Formed: C-Br in CSCC(=O)OCBr 285.4, H-Br in Br 364.7
ΔH = 608.8 - 650.1 = -41.3 kJ/mol